Reaction enthalpies from bond strengths (computed, isolated molecules, 298.15 K, bond dissociation enthalpies in kJ/mol, from a machine-learned potential, ±2 kJ/mol)

CC(=O)Nc1ccc2cc(C(N)=O)oc2c1 + Br (hydrogen bromide) -> NC(=O)c1cc2ccc(Br)cc2o1 + CC(N)=O (acetamide): ΔH 17.0 kJ/mol
  broken: C-N in CC(=O)Nc1ccc2cc(C(N)=O)oc2c1 461.6, Br-H in Br (hydrogen bromide) 364.7
  formed: C-Br in NC(=O)c1cc2ccc(Br)cc2o1 342.4, N-H in CC(N)=O (acetamide) 466.9

COC(=O)c1cccc(C=CCS)c1 + OO (hydrogen peroxide) -> COC(=O)O + Oc1cccc(C=CCS)c1: ΔH -274.4 kJ/mol
  broken: C-C in COC(=O)c1cccc(C=CCS)c1 450.8, O-O in OO (hydrogen peroxide) 209.5
  formed: C-O in COC(=O)O 468.3, C-O in Oc1cccc(C=CCS)c1 466.4

NCC1CCN1 + OO (hydrogen peroxide) -> NO (hydroxylamine) + OCC1CCN1: ΔH -99.2 kJ/mol
  broken: N-C in NCC1CCN1 360.8, O-O in OO (hydrogen peroxide) 209.5
  formed: N-O in NO (hydroxylamine) 265.9, C-O in OCC1CCN1 403.6

Cc1cc([N+](=O)[O-])no1 + S (hydrogen sulfide) -> CS (methanethiol) + O=[N+]([O-])c1ccon1: ΔH 47.7 kJ/mol
  broken: C-C in Cc1cc([N+](=O)[O-])no1 480.1, S-H in S (hydrogen sulfide) 380.5
  formed: C-S in CS (methanethiol) 311.1, C-H in O=[N+]([O-])c1ccon1 501.8